Computed proton affinities of COc1ncccc1C1CC1 (gas phase, 298.15 K, machine-learned potential, ±2 kJ/mol):

| ion formed | atom | proton affinity (kJ/mol) |
| --- | --- | --- |
| COc1[nH+]cccc1C1CC1 | N | 939.4 |
| C[OH+]c1ncccc1C1CC1 | O | 809.2 |